Calculated electron affinities of radicals (gas phase, 298.15 K, machine-learned potential, ±0.5 kcal/mol)

radical	anion	electron affinity (kcal/mol)
O=C1OC(S)C[C]1S	O=C1OC(S)C[C-]1S	46.5
O=C1OC([S])CC1S	O=C1OC([S-])CC1S	69.9
O=C1OC(S)CC1[S]	O=C1OC(S)CC1[S-]	70.5